# Calculated isomers (isolated molecules, 298.15 K)

## C12H11NO2 (±0.011 eV)

| isomer | relative enthalpy (eV) |
| --- | --- |
| c1ccc(O[C@@H]2N[C@@H]2c2ccco2)cc1 | 0.058 |
| c1ccc(O[C@@H]2N[C@H]2c2ccco2)cc1 | 0.000 |

## C11H14FNO (±0.03 eV)

| isomer | relative enthalpy (eV) |
| --- | --- |
| C#C[C@@H]1CCC[C@@H](F)[C@H]1/C=C\C=N\O | 4.111 |
| CC(C)c1cccc(NC(=O)CF)c1 | 0.077 |
| CC(C)CC(=O)Nc1cccc(F)c1 | 0.000 |

## C14H16ClN5O4 (±0.015 eV)

| isomer | relative enthalpy (eV) |
| --- | --- |
| C[C@@H](O)Cc1cc(Cl)c(O)c([N+](=O)[O-])c1/C=C(\CN)c1c[nH]nn1 | 0.014 |
| C[C@@H](O)Cc1cc(Cl)c(O)c([N+](=O)[O-])c1/C=C(/CN)c1c[nH]nn1 | 0.000 |

## C15H18N2O3 (±0.013 eV)

| isomer | relative enthalpy (eV) |
| --- | --- |
| c1cc(CO[C@@H]2CCC[C@H]3CCO[C@H]32)c2conc2n1 | 0.018 |
| c1cc(CO[C@@H]2CCC[C@H]3CCO[C@@H]32)c2conc2n1 | 0.017 |
| c1cc(CO[C@@H]2CCC[C@@H]3CCO[C@H]32)c2conc2n1 | 0.016 |
| c1cc(CO[C@@H]2CCC[C@@H]3CCO[C@@H]32)c2conc2n1 | 0.000 |